Geometry and vibrations (computed, gas phase, Å, at the energy minimum)

**C[Si](C)(C)[C@H]1O[C@@H]1S(C)(=O)=O, C6H14O3SSi**

25
C[Si](C)(C)[C@H]1O[C@@H]1S(C)(=O)=O C6H14O3SSi
H 1.68 0.97 -2.90
H -3.94 -0.58 0.09
C 2.61 1.27 0.23
C -3.82 -0.36 1.15
H -4.69 0.16 1.54
C -0.26 0.52 -0.36
O -1.26 -0.48 -0.73
O -2.73 1.91 0.50
S -2.47 0.77 1.33
H 2.86 -0.33 -2.68
H 2.74 -2.09 -0.15
C -1.11 -0.15 0.63
H 2.45 2.27 -0.19
H 1.15 -0.72 -2.95
H -0.59 1.52 -0.61
H 1.01 -2.38 -0.27
C 1.76 -1.69 0.11
H 1.69 -1.68 1.20
H 3.67 1.02 0.09
H -3.61 -1.25 1.73
Si 1.53 0.01 -0.62
C 1.83 -0.02 -2.46
H -0.74 -0.92 1.30
O -2.17 0.93 2.72
H 2.41 1.31 1.30

Harmonic vibrations (cm^-1): 29, 61, 63, 101, 146, 152, 160, 168, 175, 184, 197, 208, 224, 261, 312, 325, 366, 409, 501, 524, 618, 682, 683, 707, 715, 736, 769, 783, 796, 836, 870, 871, 891, 939, 974, 985, 1089, 1136, 1182, 1241, 1282, 1291, 1293, 1300, 1349, 1379, 1402, 1458, 1460, 1460, 1462, 1465, 1470, 1471, 1479, 3030, 3030, 3031, 3062, 3113, 3113, 3115, 3116, 3117, 3118, 3120, 3146, 3169, 3178
Zero-point energy: 123.7 kcal/mol
Entropy at 298.15 K (vibrations below 60 cm^-1 counted as 60): 512.7 J/(mol K)
Rotational constants (GHz): 1.656, 0.431, 0.419

**CS/C=C/c1cccc(CC#N)c1, C11H11NS**

24
CS/C=C/c1cccc(CC#N)c1 C11H11NS
H 2.76 2.57 1.23
C 0.06 2.22 2.09
H -1.55 1.84 3.45
H -1.64 -2.56 -3.58
H 0.32 3.17 2.54
H 0.05 -1.38 -1.50
C -1.02 -1.50 0.32
H 1.03 0.15 -0.40
C 2.49 2.10 -0.78
C -0.88 -3.25 -3.23
C 0.79 1.74 1.00
H 0.11 -2.88 -3.47
H -2.15 -0.32 2.42
C 0.45 0.53 0.43
S -1.03 -3.55 -1.46
H -1.02 -4.22 -3.72
C -0.62 -0.23 0.92
C -1.33 0.26 2.02
C 1.95 2.57 0.50
N 2.91 1.71 -1.78
C -0.99 1.48 2.60
C -0.61 -1.96 -0.87
H 1.64 3.61 0.37
H -1.72 -2.10 0.90

Harmonic vibrations (cm^-1): 24, 28, 54, 79, 117, 128, 168, 194, 216, 272, 281, 335, 348, 435, 440, 452, 546, 597, 622, 700, 736, 761, 779, 829, 863, 891, 919, 952, 961, 967, 975, 981, 993, 1006, 1016, 1112, 1176, 1188, 1238, 1243, 1268, 1303, 1333, 1350, 1360, 1361, 1470, 1478, 1481, 1491, 1521, 1624, 1650, 1658, 2301, 3051, 3057, 3098, 3142, 3152, 3154, 3156, 3174, 3182, 3190, 3203
Zero-point energy: 118.4 kcal/mol
Entropy at 298.15 K (vibrations below 60 cm^-1 counted as 60): 487.4 J/(mol K)
Rotational constants (GHz): 0.965, 0.371, 0.272

**CS/C=C\c1cccc(CC#N)c1, C11H11NS**

24
CS/C=C\c1cccc(CC#N)c1 C11H11NS
S -2.21 1.33 -1.00
H 3.72 -1.61 -0.05
C 0.13 -0.31 0.44
C -1.32 0.45 -2.21
C 0.34 -0.30 2.92
C 2.71 -1.24 0.09
H -2.87 2.84 -2.75
H -1.75 0.51 -3.20
H -0.89 0.02 0.60
H -3.99 1.45 -2.62
C 1.25 -0.59 4.03
H 2.86 -1.20 2.24
H -4.03 2.75 -1.42
C -3.39 2.17 -2.07
C 0.93 -0.56 1.55
N 1.98 -0.82 4.89
C 2.23 -1.01 1.38
C -0.19 -0.28 -2.06
C 0.60 -0.52 -0.85
C 1.91 -1.00 -1.01
H -0.56 -0.91 3.06
H 2.29 -1.18 -2.01
H 0.21 -0.72 -2.96
H 0.03 0.74 3.01

Harmonic vibrations (cm^-1): 11, 18, 53, 76, 129, 156, 172, 194, 205, 252, 345, 347, 400, 436, 452, 497, 563, 627, 668, 688, 722, 726, 752, 801, 811, 880, 913, 923, 948, 966, 978, 990, 998, 1007, 1016, 1121, 1174, 1197, 1230, 1243, 1248, 1315, 1347, 1355, 1360, 1401, 1471, 1476, 1479, 1491, 1520, 1626, 1646, 1654, 2301, 3053, 3056, 3096, 3146, 3153, 3155, 3174, 3179, 3191, 3192, 3206
Zero-point energy: 118.6 kcal/mol
Entropy at 298.15 K (vibrations below 60 cm^-1 counted as 60): 481.9 J/(mol K)
Rotational constants (GHz): 1.240, 0.355, 0.279

**COC(=O)C(=O)C(=O)C=O, C5H4O5**

14
COC(=O)C(=O)C(=O)C=O C5H4O5
O 0.73 1.46 0.50
C -1.85 -1.07 -0.36
H 2.43 2.47 0.88
C 0.16 0.27 0.45
O 0.67 -0.79 0.72
C 2.11 1.44 0.92
O -0.41 -1.14 -2.24
O -1.98 1.30 0.00
C -1.18 -1.75 -1.54
C -1.30 0.32 0.01
H -1.47 -2.80 -1.71
H 2.18 1.04 1.93
H 2.69 0.82 0.24
O -2.79 -1.56 0.20

Harmonic vibrations (cm^-1): 27, 69, 110, 123, 138, 148, 156, 248, 316, 334, 401, 467, 552, 611, 653, 823, 842, 930, 1000, 1080, 1185, 1218, 1235, 1358, 1374, 1483, 1499, 1504, 1758, 1775, 1780, 1803, 3005, 3073, 3160, 3197
Zero-point energy: 56.4 kcal/mol
Entropy at 298.15 K (vibrations below 60 cm^-1 counted as 60): 425.5 J/(mol K)
Rotational constants (GHz): 2.229, 0.968, 0.838